Isomers, computed (isolated molecules, 298.15 K)

C12H17O3P (±0.7 kcal/mol):

| isomer | ΔH relative to the lowest isomer listed (kcal/mol) |
| --- | --- |
| CP(C)(=O)CC(=O)OCCc1ccccc1 | 0.0 |
| Cc1ccc(COC(=O)OCP(C)C)cc1 | 35.9 |

C6H7FO3S (±0.2 kcal/mol):

| isomer | ΔH relative to the lowest isomer listed (kcal/mol) |
| --- | --- |
| C=C/C=C(\F)C(=O)S(C)(=O)=O | 0.0 |
| C=C/C=C(/F)C(=O)S(C)(=O)=O | 3.6 |

C15H19N (±0.3 kcal/mol):

| isomer | ΔH relative to the lowest isomer listed (kcal/mol) |
| --- | --- |
| C=C(C)[C@H]1C=CCC[C@@H]1c1ccc(N)cc1 | 0.0 |
| C=C(C)[C@H]1C=CCC[C@H]1c1ccc(N)cc1 | 0.9 |

C9H14F3NO2S (±0.3 kcal/mol):

| isomer | ΔH relative to the lowest isomer listed (kcal/mol) |
| --- | --- |
| CCO[C@H]1CS[C@H]2CN[C@H](OC(F)(F)F)[C@@H]12 | 0.0 |
| CCO[C@H]1CS[C@H]2CN[C@@H](OC(F)(F)F)[C@@H]12 | 1.3 |
| CCO[C@H]1CS[C@@H]2CN[C@H](OC(F)(F)F)[C@H]21 | 9.0 |
| CCO[C@H]1CS[C@H]2CN[C@@H](OC(F)(F)F)[C@H]12 | 11.0 |

C6H7NO2 (±0.19 kcal/mol):

| isomer | ΔH relative to the lowest isomer listed (kcal/mol) |
| --- | --- |
| CC(=O)/C=C/C=N/C=O | 0.0 |
| CC(=O)/C=C/C=N\C=O | 1.7 |
| CC(=O)/C=C\C=N\C=O | 2.4 |
| CC(=O)/C=C\C=N/C=O | 4.4 |

C12H7NO2 (±0.7 kcal/mol):

| isomer | ΔH relative to the lowest isomer listed (kcal/mol) |
| --- | --- |
| N#Cc1cccc2ccc(C(=O)O)cc12 | 0.0 |
| C#Cc1ccc2ccc(C(=O)O)nc2c1 | 36.3 |
| C#Cc1ccc2ccc(C(=O)O)cc2n1 | 38.7 |
| C#Cc1cccc2ccc([N+](=O)[O-])cc12 | 109.6 |

C8H18N6OP2 (±0.3 kcal/mol):

| isomer | ΔH relative to the lowest isomer listed (kcal/mol) |
| --- | --- |
| CN(C)C[P@](C)C[P@](C)c1nnn(C(N)=O)n1 | 0.0 |
| CN(C)C[P@](C)C[P@@](C)c1nnn(C(N)=O)n1 | 0.7 |

C7H10NO4PS (±0.2 kcal/mol):

| isomer | ΔH relative to the lowest isomer listed (kcal/mol) |
| --- | --- |
| C[P@](CO)[C@H]1O[C@@H]2SCO[C@]2(C#N)O1 | 0.0 |
| C[P@](CO)[C@H]1O[C@H]2SCO[C@@]2(C#N)O1 | 0.4 |
| C[P@](CO)[C@H]1O[C@H]2SCO[C@]2(C#N)O1 | 26.0 |
| C[P@](CO)[C@H]1O[C@@H]2SCO[C@@]2(C#N)O1 | 26.9 |